Bond lengths and angles (computed, isolated molecules, atoms numbered as in the SMILES, hydrogens last):

**C=CCCC(=S)OCNC(C)=O**

{"bond": "C1=C2", "length_angstrom": 1.332}
{"bond": "C2-C3", "length_angstrom": 1.497}
{"bond": "C3-C4", "length_angstrom": 1.535}
{"bond": "C4-C5", "length_angstrom": 1.502}
{"bond": "C5=S6", "length_angstrom": 1.637}
{"bond": "C5-O7", "length_angstrom": 1.328}
{"bond": "O7-C8", "length_angstrom": 1.446}
{"bond": "C8-N9", "length_angstrom": 1.415}
{"bond": "N9-C10", "length_angstrom": 1.373}
{"bond": "C10-C11", "length_angstrom": 1.507}
{"bond": "C10=O12", "length_angstrom": 1.214}

{"angle": "C1-C2-C3", "value_degrees": 124.0}
{"angle": "C2-C3-C4", "value_degrees": 111.9}
{"angle": "C3-C4-C5", "value_degrees": 112.0}
{"angle": "C4-C5-S6", "value_degrees": 124.0}
{"angle": "C4-C5-O7", "value_degrees": 110.2}
{"angle": "S6-C5-O7", "value_degrees": 125.8}
{"angle": "C5-O7-C8", "value_degrees": 118.3}
{"angle": "O7-C8-N9", "value_degrees": 113.0}
{"angle": "C8-N9-C10", "value_degrees": 121.4}
{"angle": "N9-C10-C11", "value_degrees": 114.7}
{"angle": "N9-C10-O12", "value_degrees": 122.3}
{"angle": "C11-C10-O12", "value_degrees": 123.0}

**C=Cc1cccc(C(N)=O)c1C=C**

{"bond": "C1=C2", "length_angstrom": 1.336}
{"bond": "C2-C3", "length_angstrom": 1.474}
{"bond": "C3:C4", "length_angstrom": 1.398}
{"bond": "C4:C5", "length_angstrom": 1.386}
{"bond": "C5:C6", "length_angstrom": 1.386}
{"bond": "C6:C7", "length_angstrom": 1.392}
{"bond": "C7-C8", "length_angstrom": 1.504}
{"bond": "C8-N9", "length_angstrom": 1.357}
{"bond": "C8=O10", "length_angstrom": 1.218}
{"bond": "C7:C11", "length_angstrom": 1.407}
{"bond": "C11-C12", "length_angstrom": 1.479}
{"bond": "C12=C13", "length_angstrom": 1.336}
{"bond": "C11:C3", "length_angstrom": 1.411}

{"angle": "C1-C2-C3", "value_degrees": 124.4}
{"angle": "C2-C3-C4", "value_degrees": 118.9}
{"angle": "C2-C3-C11", "value_degrees": 121.8}
{"angle": "C4-C3-C11", "value_degrees": 119.3}
{"angle": "C3-C4-C5", "value_degrees": 121.4}
{"angle": "C4-C5-C6", "value_degrees": 119.6}
{"angle": "C5-C6-C7", "value_degrees": 120.3}
{"angle": "C6-C7-C8", "value_degrees": 114.6}
{"angle": "C6-C7-C11", "value_degrees": 120.7}
{"angle": "C8-C7-C11", "value_degrees": 124.7}
{"angle": "C7-C8-N9", "value_degrees": 117.0}
{"angle": "C7-C8-O10", "value_degrees": 121.1}
{"angle": "N9-C8-O10", "value_degrees": 121.9}
{"angle": "C7-C11-C12", "value_degrees": 120.4}

**CC(=O)OCOC(=O)COC(C)=O**

{"bond": "C1-C2", "length_angstrom": 1.496}
{"bond": "C2=O3", "length_angstrom": 1.199}
{"bond": "C2-O4", "length_angstrom": 1.363}
{"bond": "O4-C5", "length_angstrom": 1.408}
{"bond": "C5-O6", "length_angstrom": 1.416}
{"bond": "O6-C7", "length_angstrom": 1.347}
{"bond": "C7=O8", "length_angstrom": 1.199}
{"bond": "C7-C9", "length_angstrom": 1.513}
{"bond": "C9-O10", "length_angstrom": 1.416}
{"bond": "O10-C11", "length_angstrom": 1.354}
{"bond": "C11-C12", "length_angstrom": 1.495}
{"bond": "C11=O13", "length_angstrom": 1.202}

{"angle": "C1-C2-O3", "value_degrees": 126.3}
{"angle": "C1-C2-O4", "value_degrees": 110.3}
{"angle": "O3-C2-O4", "value_degrees": 123.4}
{"angle": "C2-O4-C5", "value_degrees": 115.3}
{"angle": "O4-C5-O6", "value_degrees": 110.0}
{"angle": "C5-O6-C7", "value_degrees": 115.4}
{"angle": "O6-C7-O8", "value_degrees": 125.1}
{"angle": "O6-C7-C9", "value_degrees": 112.6}
{"angle": "O8-C7-C9", "value_degrees": 122.2}
{"angle": "C7-C9-O10", "value_degrees": 114.4}
{"angle": "C9-O10-C11", "value_degrees": 114.4}
{"angle": "O10-C11-C12", "value_degrees": 110.8}
{"angle": "O10-C11-O13", "value_degrees": 122.7}
{"angle": "C12-C11-O13", "value_degrees": 126.5}

**O=C(O)CC[C@@H](Cl)c1cccs1**

{"bond": "O1=C2", "length_angstrom": 1.205}
{"bond": "C2-O3", "length_angstrom": 1.347}
{"bond": "C2-C4", "length_angstrom": 1.503}
{"bond": "C4-C5", "length_angstrom": 1.521}
{"bond": "C5-C6", "length_angstrom": 1.526}
{"bond": "C6-Cl7", "length_angstrom": 1.804}
{"bond": "C6-C8", "length_angstrom": 1.488}
{"bond": "C8:C9", "length_angstrom": 1.368}
{"bond": "C9:C10", "length_angstrom": 1.422}
{"bond": "C10:C11", "length_angstrom": 1.365}
{"bond": "C11:S12", "length_angstrom": 1.713}
{"bond": "S12:C8", "length_angstrom": 1.722}

{"angle": "O1-C2-O3", "value_degrees": 122.4}
{"angle": "O1-C2-C4", "value_degrees": 126.1}
{"angle": "O3-C2-C4", "value_degrees": 111.4}
{"angle": "C2-C4-C5", "value_degrees": 113.7}
{"angle": "C4-C5-C6", "value_degrees": 113.2}
{"angle": "C5-C6-Cl7", "value_degrees": 107.9}
{"angle": "C5-C6-C8", "value_degrees": 113.9}
{"angle": "Cl7-C6-C8", "value_degrees": 110.8}
{"angle": "C6-C8-C9", "value_degrees": 126.4}
{"angle": "C6-C8-S12", "value_degrees": 122.4}
{"angle": "C9-C8-S12", "value_degrees": 111.1}
{"angle": "C8-C9-C10", "value_degrees": 112.9}
{"angle": "C9-C10-C11", "value_degrees": 112.2}
{"angle": "C10-C11-S12", "value_degrees": 111.9}

**CC(=O)[C@@H]1Cc2ccnc(NN)c21**

{"bond": "C1-C2", "length_angstrom": 1.504}
{"bond": "C2=O3", "length_angstrom": 1.214}
{"bond": "C2-C4", "length_angstrom": 1.508}
{"bond": "C4-C5", "length_angstrom": 1.581}
{"bond": "C5-C6", "length_angstrom": 1.519}
{"bond": "C6:C7", "length_angstrom": 1.391}
{"bond": "C7:C8", "length_angstrom": 1.390}
{"bond": "C8:N9", "length_angstrom": 1.347}
{"bond": "N9:C10", "length_angstrom": 1.335}
{"bond": "C10-N11", "length_angstrom": 1.374}
{"bond": "N11-N12", "length_angstrom": 1.412}
{"bond": "C10:C13", "length_angstrom": 1.398}
{"bond": "C13-C4", "length_angstrom": 1.510}
{"bond": "C13:C6", "length_angstrom": 1.372}

{"angle": "C1-C2-O3", "value_degrees": 122.1}
{"angle": "C1-C2-C4", "value_degrees": 117.6}
{"angle": "O3-C2-C4", "value_degrees": 120.3}
{"angle": "C2-C4-C5", "value_degrees": 119.9}
{"angle": "C2-C4-C13", "value_degrees": 117.0}
{"angle": "C5-C4-C13", "value_degrees": 86.1}
{"angle": "C4-C5-C6", "value_degrees": 85.9}
{"angle": "C5-C6-C7", "value_degrees": 144.9}
{"angle": "C5-C6-C13", "value_degrees": 93.7}
{"angle": "C7-C6-C13", "value_degrees": 121.4}
{"angle": "C6-C7-C8", "value_degrees": 113.7}
{"angle": "C7-C8-N9", "value_degrees": 125.9}
{"angle": "C8-N9-C10", "value_degrees": 119.3}
{"angle": "N9-C10-N11", "value_degrees": 119.6}

**C=C(C)CC#CCO**

{"bond": "C1=C2", "length_angstrom": 1.332}
{"bond": "C2-C3", "length_angstrom": 1.499}
{"bond": "C2-C4", "length_angstrom": 1.512}
{"bond": "C4-C5", "length_angstrom": 1.459}
{"bond": "C5#C6", "length_angstrom": 1.207}
{"bond": "C6-C7", "length_angstrom": 1.465}
{"bond": "C7-O8", "length_angstrom": 1.419}

{"angle": "C1-C2-C3", "value_degrees": 122.8}
{"angle": "C1-C2-C4", "value_degrees": 123.1}
{"angle": "C3-C2-C4", "value_degrees": 114.1}
{"angle": "C2-C4-C5", "value_degrees": 115.1}
{"angle": "C4-C5-C6", "value_degrees": 179.0}
{"angle": "C5-C6-C7", "value_degrees": 177.7}
{"angle": "C6-C7-O8", "value_degrees": 112.7}